**Computed vibrations (isolated molecules, harmonic)**

**CS[C@@H]1N[C@@H](NC(C)=O)[C@@H]([C@](C)(C/C=N\O)COc2nnc[nH]2)S1, C13H22N6O3S2**

Frequencies (harmonic, cm-1): 22, 26, 44, 56, 61, 67, 73, 87, 94, 104, 106, 134, 155, 157, 160, 173, 183, 200, 217, 223, 243, 262, 274, 290, 315, 323, 330, 339, 372, 418, 423, 461, 485, 505, 536, 573, 577, 605, 626, 644, 650, 654, 679, 716, 731, 738, 743, 754, 780, 787, 813, 835, 839, 890, 904, 934, 946, 963, 973, 973, 978, 988, 1004, 1016, 1023, 1024, 1044, 1054, 1062, 1070, 1096, 1108, 1131, 1140, 1171, 1176, 1201, 1217, 1244, 1249, 1263, 1278, 1293, 1324, 1333, 1337, 1350, 1351, 1374, 1389, 1394, 1399, 1410, 1414, 1424, 1458, 1471, 1479, 1480, 1489, 1494, 1496, 1503, 1510, 1518, 1559, 1571, 1618, 1714, 1716, 3028, 3033, 3035, 3040, 3042, 3059, 3082, 3090, 3111, 3128, 3132, 3137, 3143, 3150, 3162, 3168, 3180, 3277, 3488, 3534, 3569, 3836
Zero-point energy: 975.4 kJ/mol
Entropy at 298.15 K (vibrations below 60 cm^-1 counted as 60): 712.6 J/(mol K)
Rotational constants (GHz): 0.257, 0.158, 0.139

**CS[C@@H]1N[C@H](NC(C)=O)[C@@H]([C@@](C)(C/C=N\O)COc2nnc[nH]2)S1, C13H22N6O3S2**

Frequencies (harmonic, cm-1): 18, 29, 32, 38, 49, 64, 70, 86, 91, 99, 113, 116, 137, 146, 156, 165, 177, 209, 220, 227, 236, 245, 266, 273, 301, 327, 338, 365, 377, 397, 447, 458, 475, 486, 509, 528, 548, 565, 582, 635, 646, 656, 671, 679, 694, 725, 733, 762, 775, 805, 831, 846, 878, 901, 920, 930, 946, 958, 962, 985, 987, 996, 1002, 1010, 1021, 1040, 1050, 1061, 1067, 1096, 1104, 1123, 1142, 1149, 1173, 1194, 1208, 1217, 1241, 1250, 1270, 1290, 1302, 1319, 1332, 1341, 1352, 1362, 1381, 1390, 1395, 1400, 1411, 1411, 1429, 1436, 1464, 1474, 1479, 1482, 1495, 1497, 1499, 1509, 1513, 1552, 1559, 1621, 1705, 1726, 3000, 3024, 3030, 3041, 3047, 3052, 3057, 3092, 3097, 3111, 3123, 3125, 3146, 3152, 3160, 3163, 3176, 3275, 3498, 3592, 3628, 3844
Zero-point energy: 974.1 kJ/mol
Entropy at 298.15 K (vibrations below 60 cm^-1 counted as 60): 720.8 J/(mol K)
Rotational constants (GHz): 0.246, 0.162, 0.106

**CN(C)[C@@H]1CCCC[C@@H]1S(C)(=O)=O, C9H19NO2S**

Frequencies (harmonic, cm-1): 47, 74, 101, 142, 177, 190, 208, 232, 251, 271, 289, 300, 319, 328, 339, 383, 398, 446, 478, 494, 523, 577, 671, 716, 766, 793, 846, 869, 913, 915, 935, 977, 980, 1017, 1039, 1054, 1071, 1093, 1114, 1120, 1126, 1153, 1162, 1192, 1227, 1234, 1270, 1289, 1301, 1322, 1334, 1339, 1346, 1358, 1371, 1379, 1391, 1391, 1441, 1448, 1452, 1476, 1480, 1483, 1493, 1499, 1502, 1509, 1511, 1521, 1528, 2949, 2961, 3014, 3024, 3025, 3050, 3053, 3061, 3071, 3076, 3077, 3082, 3084, 3100, 3103, 3129, 3138, 3164, 3189
Zero-point energy: 743.7 kJ/mol
Entropy at 298.15 K (vibrations below 60 cm^-1 counted as 60): 481.0 J/(mol K)
Rotational constants (GHz): 0.949, 0.644, 0.483

**CN(C)[C@@H]1CCCC[C@H]1S(C)(=O)=O, C9H19NO2S**

Frequencies (harmonic, cm-1): 50, 78, 99, 126, 139, 193, 214, 234, 244, 247, 261, 288, 312, 332, 351, 366, 437, 444, 473, 502, 512, 549, 564, 751, 774, 808, 853, 871, 892, 930, 968, 976, 985, 1000, 1061, 1068, 1073, 1094, 1114, 1118, 1128, 1143, 1171, 1190, 1211, 1238, 1245, 1288, 1307, 1315, 1318, 1336, 1357, 1360, 1374, 1377, 1390, 1391, 1423, 1446, 1450, 1473, 1476, 1488, 1492, 1495, 1500, 1504, 1509, 1515, 1527, 2957, 2971, 3021, 3025, 3028, 3034, 3042, 3054, 3062, 3069, 3073, 3078, 3082, 3087, 3112, 3121, 3124, 3160, 3199
Zero-point energy: 742.2 kJ/mol
Entropy at 298.15 K (vibrations below 60 cm^-1 counted as 60): 485.9 J/(mol K)
Rotational constants (GHz): 0.854, 0.688, 0.461

**CSCC(=O)[C@@H](C)O, C5H10O2S**

Frequencies (harmonic, cm-1): 44, 58, 98, 152, 174, 212, 241, 296, 323, 399, 420, 456, 588, 695, 725, 748, 798, 893, 934, 986, 1008, 1046, 1104, 1117, 1175, 1236, 1240, 1310, 1361, 1365, 1408, 1440, 1458, 1473, 1490, 1500, 1508, 1751, 3034, 3045, 3050, 3075, 3125, 3139, 3143, 3146, 3153, 3722
Zero-point energy: 388.0 kJ/mol
Entropy at 298.15 K (vibrations below 60 cm^-1 counted as 60): 413.7 J/(mol K)
Rotational constants (GHz): 2.958, 1.013, 0.905

**c1ccc(CCSSCc2ccncc2)cc1, C14H15NS2**

Frequencies (harmonic, cm-1): 13, 29, 45, 47, 70, 81, 113, 166, 183, 186, 221, 301, 337, 352, 377, 387, 412, 493, 498, 538, 569, 575, 628, 676, 680, 690, 711, 759, 763, 774, 829, 843, 860, 880, 894, 905, 942, 954, 978, 988, 1002, 1006, 1008, 1018, 1025, 1050, 1090, 1096, 1101, 1148, 1151, 1173, 1200, 1203, 1232, 1235, 1240, 1261, 1282, 1301, 1335, 1358, 1368, 1371, 1444, 1468, 1476, 1486, 1490, 1530, 1534, 1610, 1633, 1646, 1654, 3040, 3057, 3063, 3088, 3124, 3127, 3166, 3171, 3172, 3178, 3183, 3191, 3193, 3199, 3205
Zero-point energy: 676.7 kJ/mol
Entropy at 298.15 K (vibrations below 60 cm^-1 counted as 60): 538.7 J/(mol K)
Rotational constants (GHz): 0.534, 0.324, 0.244